Car of single atoms of S, S26, calculated

Start (Å):
S -6.85 0.01 -0.00
S -4.76 -0.01 0.07
S -2.83 -0.07 -0.14
S -0.78 -0.01 0.07
S 1.26 -0.04 -0.00
S 3.14 -0.10 0.06
S 5.11 0.04 0.03
S 6.88 0.40 -0.11
S 6.79 2.39 0.01
S 5.16 2.84 -0.01
S 3.34 2.89 -0.07
S 2.41 4.83 -0.01
S 0.86 5.52 0.06
S -1.17 5.55 -0.10
S -3.03 4.93 -0.03
S -3.87 3.25 -0.06
S -5.49 2.68 -0.06
S -6.95 1.99 0.14
S -2.28 -2.05 -0.04
S -6.02 -2.06 -0.09
S -5.06 -3.78 0.10
S -3.08 -3.69 0.06
S 6.03 -1.98 -0.03
S 2.25 -1.99 -0.02
S 3.09 -3.65 -0.03
S 5.00 -3.70 -0.02

Relaxed: S6, 3 S4, 2 S3 and S2
Energy released: 29.6 eV, ±2%

Relaxed positions (Å):
S (-6.59, -0.22, 0.59); S (-5.21, 0.61, 1.58); S (-2.22, -1.60, 0.27); S (-2.10, -2.22, 2.08); S (-0.47, 1.58, -1.07); S (1.35, 0.70, -1.55); S (4.72, 1.12, -1.20); S (6.55, 0.85, -0.73); S (7.37, 2.83, -0.65); S (5.90, 3.96, -1.08); S (2.16, 4.77, -1.89); S (2.34, 3.88, -0.22); S (0.69, 4.54, 0.95); S (-0.28, 5.74, -0.16); S (-2.43, 3.01, 1.64); S (-2.00, 1.34, 2.43); S (-4.17, 1.26, -0.89); S (-5.68, 0.35, -1.57); S (-0.40, -2.54, -0.67); S (-3.68, -2.67, -0.89); S (-2.73, -4.46, -1.16); S (-1.17, -3.61, -2.20); S (3.10, -1.75, 0.55); S (0.64, 0.63, 0.40); S (1.10, -1.42, 3.12); S (2.31, -2.52, 2.12)

Heated to 2200 K, 1.5 ps at each temperature: S6, S4, 2 S3 and 5 S2